# Enthalpies of isomers, computed (gas phase, 298.15 K, ±0.8 kJ/mol)

## C4H4ClNO4

isomer	relative enthalpy (kJ/mol)
O=C1OC[C@H]([N+](=O)[O-])[C@@H]1Cl	6
O=C1OC[C@H]([N+](=O)[O-])[C@H]1Cl	0

## C5H10N2O2

isomer	relative enthalpy (kJ/mol)
NC(=O)[C@H]1CC[C@@H]1NO	0
NC(=O)[C@H]1CC[C@H]1NO	5

## C5H9F

isomer	relative enthalpy (kJ/mol)
C[C@H]1CC[C@@H]1F	0
C[C@H]1CC[C@H]1F	5